## Calculated conformers (gas phase, atoms numbered as in the SMILES, hydrogens last, ±0.1 kcal/mol)

### O=C[C@@H]1CCC=C[C@H]1c1ccc(C(F)(F)F)cc1

| conformer | shape | relative energy (kcal/mol) |
| --- | --- | --- |
| 1 | O1-C2-C3-C4 109°; C7-C8-C9-C10 -134°; C11-C12-C13-F14 151° | 0.00 |
| 2 | O1-C2-C3-C4 132°; C7-C8-C9-C10 -151°; C11-C12-C13-F14 160° | 0.72 |
| 3 | O1-C2-C3-C4 -18°; C7-C8-C9-C10 25°; C11-C12-C13-F14 -142° | 0.75 |
| 4 | O1-C2-C3-C4 132°; C7-C8-C9-C10 32°; C11-C12-C13-F14 172° | 0.76 |
| 5 | O1-C2-C3-C4 2°; C7-C8-C9-C10 -126°; C11-C12-C13-F14 -26° | 1.05 |

### NCC[C@@H](CN)c1ccncc1

| conformer | shape | relative energy (kcal/mol) |
| --- | --- | --- |
| 1 | H13-N1-C2-C3 -69°; N1-C2-C3-C4 -60°; C2-C3-C4-C5 175°; C3-C4-C5-N6 -178°; C4-C5-N6-H22 58° | 0.00 |
| 2 | H13-N1-C2-C3 -54°; N1-C2-C3-C4 -60°; C2-C3-C4-C5 179°; C3-C4-C5-N6 -177°; C4-C5-N6-H22 -59° | 1.06 |
| 3 | H13-N1-C2-C3 77°; N1-C2-C3-C4 -59°; C2-C3-C4-C5 -180°; C3-C4-C5-N6 -62°; C4-C5-N6-H22 -58° | 1.38 |
| 4 | H13-N1-C2-C3 78°; N1-C2-C3-C4 -58°; C2-C3-C4-C5 176°; C3-C4-C5-N6 55°; C4-C5-N6-H22 163° | 1.72 |
| 5 | H13-N1-C2-C3 57°; N1-C2-C3-C4 -178°; C2-C3-C4-C5 177°; C3-C4-C5-N6 -62°; C4-C5-N6-H22 -164° | 1.80 |

### C=C[C@@H](OC(=O)Cc1ccc(N)cc1)C(N)=O

| conformer | shape | relative energy (kcal/mol) |
| --- | --- | --- |
| 1 | C1-C2-C3-O4 5°; C2-C3-O4-C5 -148°; C3-O4-C5-O6 7°; O4-C5-C7-C8 71°; C5-C7-C8-C9 78° | 0.00 |
| 2 | C1-C2-C3-O4 109°; C2-C3-O4-C5 -102°; C3-O4-C5-O6 5°; O4-C5-C7-C8 59°; C5-C7-C8-C9 78° | 1.50 |
| 3 | C1-C2-C3-O4 116°; C2-C3-O4-C5 -151°; C3-O4-C5-O6 2°; O4-C5-C7-C8 89°; C5-C7-C8-C9 -76°; hydrogen bond N16-H···O6 2.12 Å | 2.28 |
| 4 | C1-C2-C3-O4 117°; C2-C3-O4-C5 -151°; C3-O4-C5-O6 3°; O4-C5-C7-C8 87°; C5-C7-C8-C9 92°; hydrogen bond N16-H···O6 2.11 Å | 2.31 |

### CN(/C=C/Cc1ccccc1)CCC#N

| conformer | shape | relative energy (kcal/mol) |
| --- | --- | --- |
| 1 | C1-N2-C3-C4 7°; C3-C4-C5-C6 121°; C4-C5-C6-C7 114°; C1-N2-C12-C13 67°; N2-C12-C13-C14 70° | 0.00 |
| 2 | C1-N2-C3-C4 6°; C3-C4-C5-C6 10°; C4-C5-C6-C7 82°; C1-N2-C12-C13 77°; N2-C12-C13-C14 -70° | 0.35 |
| 3 | C1-N2-C3-C4 4°; C3-C4-C5-C6 120°; C4-C5-C6-C7 114°; C1-N2-C12-C13 73°; N2-C12-C13-C14 -73° | 0.84 |
| 4 | C1-N2-C3-C4 5°; C3-C4-C5-C6 -113°; C4-C5-C6-C7 -108°; C1-N2-C12-C13 76°; N2-C12-C13-C14 -70° | 0.87 |
| 5 | C1-N2-C3-C4 160°; C3-C4-C5-C6 120°; C4-C5-C6-C7 -56°; C1-N2-C12-C13 -81°; N2-C12-C13-C14 70° | 0.96 |

### C[C@@H](O[C@@H]1CCNC1)C(=O)O

| conformer | shape | relative energy (kcal/mol) |
| --- | --- | --- |
| 1 | C1-C2-O3-C4 -166°; C2-O3-C4-C5 -166°; C1-C2-C9-O10 -110°; C2-C9-O11-H24 -178° | 0.00 |
| 2 | C1-C2-O3-C4 -156°; C2-O3-C4-C5 -171°; C1-C2-C9-O10 78°; C2-C9-O11-H24 -3°; hydrogen bond O11-H···O3 1.97 Å | 0.71 |
| 3 | C1-C2-O3-C4 -85°; C2-O3-C4-C5 -78°; C1-C2-C9-O10 53°; C2-C9-O11-H24 1°; hydrogen bond O11-H···O3 1.87 Å | 0.71 |
| 4 | C1-C2-O3-C4 -167°; C2-O3-C4-C5 -171°; C1-C2-C9-O10 -107°; C2-C9-O11-H24 -178° | 0.93 |
| 5 | C1-C2-O3-C4 -92°; C2-O3-C4-C5 -80°; C1-C2-C9-O10 52°; C2-C9-O11-H24 2°; hydrogen bond O11-H···O3 1.88 Å | 0.93 |

### NNc1ccccc1S

| conformer | shape | relative energy (kcal/mol) |
| --- | --- | --- |
| 1 | H10-N1-N2-C3 35°; N1-N2-C3-C4 21°; C7-C8-S9-H17 125° | 0.00 |
| 2 | H10-N1-N2-C3 91°; N1-N2-C3-C4 21°; C7-C8-S9-H17 122° | 0.59 |
| 3 | H10-N1-N2-C3 36°; N1-N2-C3-C4 24°; C7-C8-S9-H17 -71° | 1.25 |
| 4 | H10-N1-N2-C3 32°; N1-N2-C3-C4 -105°; C7-C8-S9-H17 -155° | 2.37 |